Calculated conformers (gas phase, atoms numbered as in the SMILES, hydrogens last, machine-learned potential, ±0.1 kcal/mol)

c1ccc(NCn2ccnc2)cc1

conformer: shape, ΔE (kcal/mol)
1: C3-C4-N5-C6 -49°; C4-N5-C6-N7 -70°; N5-C6-N7-C8 73°, 0.00
2: C3-C4-N5-C6 153°; C4-N5-C6-N7 -63°; N5-C6-N7-C8 -73°, 0.28
3: C3-C4-N5-C6 -157°; C4-N5-C6-N7 -82°; N5-C6-N7-C8 -44°, 0.30
4: C3-C4-N5-C6 24°; C4-N5-C6-N7 -84°; N5-C6-N7-C8 155°, 0.56
5: C3-C4-N5-C6 -165°; C4-N5-C6-N7 174°; N5-C6-N7-C8 66°, 1.21

c1ccc(NNC[C@]23CCCC[C@H]2CCC3)cc1

1: C3-C4-N5-N6 20°; C4-N5-N6-C7 -146°; N5-N6-C7-C8 93°; N6-C7-C8-C9 67°; C7 on C8 equatorial; C16 on C8 axial; C14 on C13 equatorial, 0.00
2: C3-C4-N5-N6 -20°; C4-N5-N6-C7 92°; N5-N6-C7-C8 -175°; N6-C7-C8-C9 -55°; C7 on C8 equatorial; C16 on C8 axial; C14 on C13 equatorial, 0.30
3: C3-C4-N5-N6 -20°; C4-N5-N6-C7 156°; N5-N6-C7-C8 -69°; N6-C7-C8-C9 -43°; C7 on C8 axial; C16 on C8 equatorial; C14 on C13 axial, 0.41
4: C3-C4-N5-N6 -156°; C4-N5-N6-C7 -154°; N5-N6-C7-C8 -179°; N6-C7-C8-C9 -57°; C7 on C8 equatorial; C16 on C8 axial; C14 on C13 equatorial, 1.34
5: C3-C4-N5-N6 156°; C4-N5-N6-C7 -81°; N5-N6-C7-C8 -55°; N6-C7-C8-C9 89°; C7 on C8 equatorial; C16 on C8 axial; C14 on C13 equatorial, 1.41

c1ccc(Nc2cc3ncncc3c3nccnc23)cc1

1: C3-C4-N5-C6 -142°; C4-N5-C6-C7 6°, 0.00
2: C3-C4-N5-C6 167°; C4-N5-C6-C7 129°, 6.49

c1ccc(Nc2cccc3c[nH]cc23)nc1

1: C3-C4-N5-C6 -26°; C4-N5-C6-C7 -21°, 0.00
2: C3-C4-N5-C6 4°; C4-N5-C6-C7 120°, 0.21
3: C3-C4-N5-C6 -178°; C4-N5-C6-C7 -1°, 1.43